## Deprotonation enthalpies of CC(C)CC(N)=S (calculated, isolated molecules, 298.15 K, machine-learned potential, ±0.4 kcal/mol)

ion formed,atom,deprotonation enthalpy (kcal/mol)
CC(C)CC([NH-])=S,N,343.9